**Geometry of COC[C@H]1N[C@@H]1OC(C)=O, C6H11NO3, computed (gas phase, Å, at the energy minimum)**

21
COC[C@H]1N[C@@H]1OC(C)=O
C -0.88 -0.21 -0.21
C 0.90 0.33 1.55
H 0.47 -1.65 0.72
H 1.19 -0.07 2.53
H -0.94 0.84 -0.46
H 1.24 2.16 3.37
H -0.86 -2.95 -3.02
C -0.29 -1.03 -2.30
O 0.17 1.52 1.72
O 0.70 -0.34 -2.29
N -1.42 -0.68 1.04
H 0.07 -1.96 -4.18
C 0.04 -0.66 0.83
O -1.19 -1.07 -1.30
C 0.92 2.51 2.38
C -0.70 -1.95 -3.41
H 1.81 0.52 0.97
H -1.68 0.12 1.59
H 1.81 2.78 1.80
H 0.29 3.38 2.50
H -1.64 -1.61 -3.84

Rotational constants (GHz): 3.173, 0.645, 0.583